Geometry, calculated (isolated molecules, Å, at the energy minimum):

**C[C@@H](C#N)CCBr, C5H8BrN**

Rotational constants (GHz): 3.051, 0.855, 0.771

15
C[C@@H](C#N)CCBr C5H8BrN
C -1.2920 -1.0281 -1.0684
C -0.6678 -0.0940 -0.0336
C -0.8426 -0.6370 1.3187
N -0.9432 -1.0787 2.3830
C 0.8211 0.1342 -0.3069
C 1.4942 1.0800 0.6626
Br 0.7712 2.8838 0.5147
H -0.7942 -1.9964 -1.0612
H -1.1890 -0.5925 -2.0607
H -2.3487 -1.1845 -0.8660
H -1.1781 0.8704 -0.0589
H 0.9299 0.5090 -1.3250
H 1.3400 -0.8267 -0.2520
H 1.3447 0.7841 1.6969
H 2.5543 1.1763 0.4568

**C[C@@H](C#N)CCC#N, C6H8N2**

Rotational constants (GHz): 2.968, 1.324, 1.143

16
C[C@@H](C#N)CCC#N C6H8N2
C -0.5674 1.5128 1.3528
C 0.2115 0.4725 0.5502
C 0.8812 -0.4750 1.4499
N 1.3783 -1.2506 2.1492
C -0.7017 -0.2939 -0.4111
C 0.0461 -1.2992 -1.2882
C 1.0238 -0.6293 -2.1470
N 1.7839 -0.0526 -2.8001
H 0.0855 2.0451 2.0397
H -1.0187 2.2332 0.6732
H -1.3579 1.0360 1.9299
H 0.9929 0.9713 -0.0278
H -1.2156 0.4316 -1.0418
H -1.4582 -0.8286 0.1639
H -0.6535 -1.8425 -1.9211
H 0.5699 -2.0306 -0.6718

**C[C@@H](C#N)CCC(C)(C)C, C9H17N**

Rotational constants (GHz): 2.162, 0.666, 0.586

27
C[C@@H](C#N)CCC(C)(C)C C9H17N
C 0.4841 -2.9041 2.0253
C 0.1973 -1.4069 1.9205
C 1.2036 -0.6497 2.6760
N 2.0142 -0.0630 3.2562
C 0.1548 -0.9284 0.4651
C -0.2307 0.5392 0.3414
C -0.3130 1.0976 -1.0866
C -1.3500 0.3357 -1.9096
C 1.0474 1.0224 -1.7765
C -0.7382 2.5614 -0.9872
H 1.4452 -3.1403 1.5716
H -0.2919 -3.4600 1.5018
H 0.5059 -3.2292 3.0630
H -0.7681 -1.1934 2.3859
H 1.1317 -1.1132 0.0143
H -0.5664 -1.5587 -0.0579
H -1.2044 0.6848 0.8215
H 0.4866 1.1428 0.9055
H -1.4707 0.7988 -2.8896
H -2.3221 0.3424 -1.4130
H -1.0564 -0.7017 -2.0704
H 0.9980 1.4877 -2.7619
H 1.8077 1.5450 -1.1942
H 1.3744 -0.0080 -1.9157
H -0.8175 3.0099 -1.9782
H -1.7085 2.6511 -0.4964
H -0.0132 3.1379 -0.4109

**C[C@@H](C#N)CCCO, C6H11NO**

Rotational constants (GHz): 2.652, 1.480, 1.214

19
C[C@@H](C#N)CCCO C6H11NO
C -0.7231 2.3985 0.0585
C -0.1399 1.0242 -0.2628
C 1.2895 1.1307 -0.5760
N 2.4226 1.1811 -0.8041
C -0.3496 0.0433 0.9002
C 0.3339 -1.3127 0.7619
C -0.1359 -2.1551 -0.4114
O 0.1946 -1.6006 -1.6773
H -0.5903 3.0872 -0.7729
H -0.2417 2.8236 0.9379
H -1.7883 2.3017 0.2616
H -0.6115 0.6200 -1.1576
H -1.4272 -0.0990 1.0115
H 0.0015 0.5252 1.8152
H 1.4168 -1.1766 0.6943
H 0.1526 -1.8827 1.6760
H 0.2703 -3.1662 -0.3218
H -1.2232 -2.2361 -0.4067
H 1.1489 -1.5064 -1.7265

**C[C@@H](C#N)CCF, C5H8FN**

Rotational constants (GHz): 3.520, 1.835, 1.405

15
C[C@@H](C#N)CCF C5H8FN
C 1.0034 -1.4516 0.8286
C -0.1302 -0.6012 0.2588
C -1.0260 -0.1594 1.3347
N -1.7121 0.2205 2.1849
C 0.4012 0.6155 -0.5045
C -0.6858 1.4091 -1.1851
F -1.3164 0.6040 -2.1277
H 1.6123 -0.8664 1.5159
H 0.6148 -2.3140 1.3647
H 1.6376 -1.8031 0.0169
H -0.7280 -1.2032 -0.4269
H 0.9395 1.2721 0.1821
H 1.1112 0.2657 -1.2548
H -1.4453 1.7418 -0.4781
H -0.2761 2.2702 -1.7097

**C[C@@H](C#N)CCS(C)(=O)=O, C6H11NO2S**

Rotational constants (GHz): 2.069, 0.699, 0.618

21
C[C@@H](C#N)CCS(C)(=O)=O C6H11NO2S
C -1.6677 0.6734 2.4397
C -0.5347 0.2230 1.5203
C 0.2317 -0.8641 2.1409
N 0.8211 -1.7495 2.5957
C -1.0803 -0.2478 0.1654
C -0.0161 -0.7311 -0.8158
S 0.8505 0.6428 -1.5413
C 2.0190 -0.1316 -2.6125
O 1.5796 1.3222 -0.5071
O -0.0848 1.3763 -2.3445
H -2.3696 -0.1412 2.6131
H -1.2814 1.0039 3.4007
H -2.2027 1.5010 1.9777
H 0.1607 1.0463 1.3575
H -1.7767 -1.0695 0.3378
H -1.6475 0.5684 -0.2842
H 0.7202 -1.3735 -0.3311
H -0.4729 -1.2673 -1.6466
H 2.6748 -0.7684 -2.0253
H 2.5859 0.6801 -3.0626
H 1.4909 -0.6932 -3.3776